# Bond lengths and angles (computed, gas phase, atoms numbered as in the SMILES, hydrogens last)

## CC(=O)N[C@H](Cl)CCC(F)F

bond: length (Å)
- C1-C2: 1.506
- C2=O3: 1.218
- C2-N4: 1.366
- N4-C5: 1.431
- C5-Cl6: 1.798
- C5-C7: 1.519
- C7-C8: 1.525
- C8-C9: 1.507
- C9-F10: 1.365
- C9-F11: 1.360

angle: value (degrees)
- C1-C2-O3: 122.4
- C1-C2-N4: 115.5
- O3-C2-N4: 122.0
- C2-N4-C5: 121.6
- N4-C5-Cl6: 109.2
- N4-C5-C7: 113.5
- Cl6-C5-C7: 108.9
- C5-C7-C8: 112.7
- C7-C8-C9: 113.7
- C8-C9-F10: 109.8
- C8-C9-F11: 109.1
- F10-C9-F11: 106.9

## CC(=O)N[C@H](Cl)CCN(C)C

bond: length (Å)
- C1-C2: 1.507
- C2=O3: 1.215
- C2-N4: 1.369
- N4-C5: 1.414
- C5-Cl6: 1.832
- C5-C7: 1.519
- C7-C8: 1.523
- C8-N9: 1.465
- N9-C10: 1.455
- N9-C11: 1.456

angle: value (degrees)
- C1-C2-O3: 122.7
- C1-C2-N4: 114.9
- O3-C2-N4: 122.4
- C2-N4-C5: 121.1
- N4-C5-Cl6: 111.1
- N4-C5-C7: 112.2
- Cl6-C5-C7: 108.9
- C5-C7-C8: 115.1
- C7-C8-N9: 114.2
- C8-N9-C10: 109.5
- C8-N9-C11: 111.1
- C10-N9-C11: 109.6